Calculated effects of one substituent (gas phase, 298.15 K, from a machine-learned potential, ±0.02 eV)

Bond dissociation enthalpy:

| substituent | molecule | product | bond dissociation enthalpy (eV) |
| --- | --- | --- | --- |
| H | CC(=O)CC(O)C=O | C[C]=O + [CH2]C(O)C=O | 3.682 |
| dimethylphosphino | CP(C)CC(=O)CC(O)C=O | CP(C)C[C]=O + [CH2]C(O)C=O | 3.685 |
| chloromethyl | O=CC(O)CC(=O)CCCl | [CH2]C(O)C=O + O=[C]CCCl | 3.707 |
| phenoxy | O=CC(O)CC(=O)COc1ccccc1 | [CH2]C(O)C=O + O=[C]COc1ccccc1 | 3.721 |
| 4-aminophenyl | Nc1ccc(CC(=O)CC(O)C=O)cc1 | Nc1ccc(C[C]=O)cc1 + [CH2]C(O)C=O | 3.724 |
| acetamido | CC(=O)NCC(=O)CC(O)C=O | CC(=O)NC[C]=O + [CH2]C(O)C=O | 3.746 |
| trimethylsilyl | C[Si](C)(C)CC(=O)CC(O)C=O | C[Si](C)(C)C[C]=O + [CH2]C(O)C=O | 3.756 |

| substituent | molecule | product | bond dissociation enthalpy (eV) |
| --- | --- | --- | --- |
| tert-butyl | CC(C=O)CC(C)(C)C | [CH3] + CC(C)(C)C[CH]C=O | 3.367 |
| isopropyl | CC(C)CC(C)C=O | CC(C)C[CH]C=O + [CH3] | 3.423 |
| ethyl | CCCC(C)C=O | CCC[CH]C=O + [CH3] | 3.444 |
| methyl | CCC(C)C=O | CC[CH]C=O + [CH3] | 3.449 |
| mercapto | CC(C=O)CS | [CH3] + O=C[CH]CS | 3.450 |
| cyclopropyl | CC(C=O)CC1CC1 | [CH3] + O=C[CH]CC1CC1 | 3.451 |
| methylsulfonyl | CC(C=O)CS(C)(=O)=O | [CH3] + CS(=O)(=O)C[CH]C=O | 3.452 |
| methylthio | CSCC(C)C=O | CSC[CH]C=O + [CH3] | 3.454 |
| phenyl | CC(C=O)Cc1ccccc1 | [CH3] + O=C[CH]Cc1ccccc1 | 3.464 |
| benzyl | CC(C=O)CCc1ccccc1 | [CH3] + O=C[CH]CCc1ccccc1 | 3.471 |
| bromo | CC(C=O)CBr | [CH3] + O=C[CH]CBr | 3.476 |
| dimethylamino | CC(C=O)CN(C)C | [CH3] + CN(C)C[CH]C=O | 3.490 |
| trifluoromethyl | CC(C=O)CC(F)(F)F | [CH3] + O=C[CH]CC(F)(F)F | 3.500 |
| ethynyl | C#CCC(C)C=O | C#CC[CH]C=O + [CH3] | 3.501 |
| formyl | CC(C=O)CC=O | [CH3] + O=C[CH]CC=O | 3.507 |
| methoxy | COCC(C)C=O | COC[CH]C=O + [CH3] | 3.516 |
| carboxy | CC(C=O)CC(=O)O | [CH3] + O=C[CH]CC(=O)O | 3.518 |
| chloro | CC(C=O)CCl | [CH3] + O=C[CH]CCl | 3.536 |
| fluoro | CC(C=O)CF | [CH3] + O=C[CH]CF | 3.544 |
| acetamido | CC(=O)NCC(C)C=O | CC(=O)NC[CH]C=O + [CH3] | 3.595 |

Deprotonation enthalpy:

| substituent | molecule | product | deprotonation enthalpy (eV) |
| --- | --- | --- | --- |
| methylsulfonyl | CS(=O)(=O)CNCS(C)(=O)=O | CS(=O)(=O)C[N-]CS(C)(=O)=O | 15.035 |
| cyano | CS(=O)(=O)CNCC#N | CS(=O)(=O)C[N-]CC#N | 15.268 |
| trifluoromethyl | CS(=O)(=O)CNCC(F)(F)F | CS(=O)(=O)C[N-]CC(F)(F)F | 15.345 |
| carbamoyl | CS(=O)(=O)CNCC(N)=O | CS(=O)(=O)C[N-]CC(N)=O | 15.392 |
| fluoro | CS(=O)(=O)CNCF | CS(=O)(=O)C[N-]CF | 15.433 |
| hydroxymethyl | CS(=O)(=O)CNCCO | CS(=O)(=O)C[N-]CCO | 15.496 |
| formyl | CS(=O)(=O)CNCC=O | CS(=O)(=O)C[N-]CC=O | 15.542 |
| hydroxy | CS(=O)(=O)CNCO | CS(=O)(=O)C[N-]CO | 15.585 |
| methoxy | COCNCS(C)(=O)=O | COC[N-]CS(C)(=O)=O | 15.688 |
| ethynyl | C#CCNCS(C)(=O)=O | C#CC[N-]CS(C)(=O)=O | 15.694 |
| methoxycarbonyl | COC(=O)CNCS(C)(=O)=O | COC(=O)C[N-]CS(C)(=O)=O | 15.725 |
| acetyl | CC(=O)CNCS(C)(=O)=O | CC(=O)C[N-]CS(C)(=O)=O | 15.783 |